# Reaction energies (computed, isolated molecules, 298.15 K, ±0.8 kcal/mol)

| reaction | type | reaction enthalpy (kcal/mol) |
| --- | --- | --- |
| O=C(O)CNc1ccc(F)cc1 -> CNc1ccc(F)cc1 + O=C=O (carbon dioxide) | loss of carbon dioxide | -5.9 |
| O=C(O)CNc1ccc(F)cc1 + ClCl (chlorine) -> O=C(O)CNc1ccc(F)cc1Cl + Cl (hydrogen chloride) | chlorination of the aromatic ring | -29.5 |
| O=C(O)CNc1ccc(F)cc1 + O[N+](=O)[O-] (nitric acid) -> O=C(O)CNc1ccc(F)cc1[N+](=O)[O-] + O (water) | nitration of the aromatic ring with nitric acid | -29.9 |
| O=C(O)CNc1ccc(F)cc1 + CO (methanol) -> COC(=O)CNc1ccc(F)cc1 + O (water) | esterification with methanol | -5.2 |